**Reaction energies (computed, gas phase, 298.15 K, machine-learned potential, ±0.03 eV)**

reaction: ΔH (eV), Gibbs energy of reaction (eV)
- Nc1cccnc1CO + O[N+](=O)[O-] -> Nc1c([N+](=O)[O-])ccnc1CO + O: -1.295, -1.230
- Nc1cccnc1CO + ClCl -> Nc1cccnc1C(O)Cl + Cl: -1.537, -1.492
- Nc1cccnc1CO + ClCl -> Nc1c(Cl)ccnc1CO + Cl: -1.314, -1.288
- Nc1cccnc1CO + ClCl -> Nc1ccc(Cl)nc1CO + Cl: -1.304, -1.279
- Nc1cccnc1CO + C -> CO + Cc1ncccc1N: 0.301, 0.202
- Nc1cccnc1CO + O[N+](=O)[O-] -> Nc1cc([N+](=O)[O-])cnc1CO + O: -1.240, -1.185
- Nc1cccnc1CO -> Nc1cccnc1C=O + [H][H]: 0.581, 0.214